Computed positions (Å), relaxed molecules. Atoms in the order of the SMILES, hydrogens last

## N#Cc1ccc(NC(C(=O)O)C(=O)O)cc1

{"atoms": ["N", "C", "C", "C", "C", "C", "N", "C", "C", "O", "O", "C", "O", "O", "C", "C", "H", "H", "H", "H", "H", "H", "H", "H"],
 "positions": [[1.481, -5.323, 1.633], [1.17, -4.295, 1.199], [0.779, -3.025, 0.664], [1.141, -1.849, 1.317], [0.76, -0.617, 0.803], [0.004, -0.551, -0.368], [-0.364, 0.679, -0.937], [-0.601, 1.806, -0.073], [-1.862, 2.555, -0.54], [-2.6, 2.073, -1.355], [-2.082, 3.722, 0.044], [0.585, 2.767, -0.01], [0.557, 3.752, 0.688], [1.616, 2.442, -0.768], [-0.352, -1.733, -1.025], [0.031, -2.959, -0.515], [1.724, -1.897, 2.225], [1.072, 0.283, 1.315], [-1.126, 0.599, -1.602], [-0.799, 1.502, 0.96], [-1.293, 3.979, 0.559], [1.35, 1.642, -1.259], [-0.937, -1.683, -1.933], [-0.251, -3.87, -1.02]]}

## CSC(=O)CC(=O)c1ccc(C)cc1

{"atoms": ["C", "S", "C", "O", "C", "C", "O", "C", "C", "C", "C", "C", "C", "C", "H", "H", "H", "H", "H", "H", "H", "H", "H", "H", "H", "H"],
 "positions": [[0.78, -3.236, -2.784], [-0.743, -2.829, -1.92], [-0.086, -2.694, -0.288], [1.078, -2.885, -0.028], [-1.124, -2.309, 0.751], [-1.769, -0.958, 0.462], [-2.94, -0.904, 0.151], [-0.934, 0.267, 0.571], [-1.512, 1.496, 0.241], [-0.771, 2.661, 0.326], [0.563, 2.635, 0.743], [1.348, 3.909, 0.862], [1.136, 1.407, 1.064], [0.399, 0.231, 0.983], [1.516, -2.454, -2.622], [0.527, -3.303, -3.838], [1.169, -4.184, -2.43], [-1.927, -3.044, 0.748], [-0.627, -2.308, 1.719], [-2.542, 1.51, -0.084], [-1.227, 3.607, 0.064], [1.124, 4.41, 1.805], [1.1, 4.598, 0.057], [2.419, 3.717, 0.834], [2.169, 1.368, 1.382], [0.877, -0.707, 1.23]]}

## FC(F)(F)C[SiH2]c1ccccc1

{"atoms": ["F", "C", "F", "F", "C", "Si", "C", "C", "C", "C", "C", "C", "H", "H", "H", "H", "H", "H", "H", "H", "H"],
 "positions": [[-0.783, 3.655, -1.782], [-0.219, 3.547, -0.57], [1.057, 3.941, -0.695], [-0.825, 4.447, 0.219], [-0.323, 2.155, -0.028], [0.502, 0.812, -1.069], [0.249, -0.817, -0.208], [-0.89, -1.592, -0.455], [-1.103, -2.788, 0.221], [-0.175, -3.23, 1.158], [0.964, -2.477, 1.415], [1.173, -1.281, 0.736], [0.119, 2.154, 0.969], [-1.381, 1.92, 0.084], [-0.125, 0.781, -2.402], [1.943, 1.103, -1.179], [-1.616, -1.264, -1.189], [-1.986, -3.375, 0.014], [-0.339, -4.16, 1.683], [1.689, -2.82, 2.14], [2.07, -0.708, 0.938]]}